Reaction enthalpies from bond strengths (calculated, gas phase, 298.15 K, bond dissociation enthalpies in kJ/mol, ±3 kJ/mol):

CCCC(=O)Nc1cccc(Br)c1 + ClCl (chlorine) → Cl (hydrogen chloride) + CCCC(=O)Nc1cccc(Br)c1Cl
Broken: H-C in CCCC(=O)Nc1cccc(Br)c1 478.1, Cl-Cl in ClCl (chlorine) 242.0
Formed: H-Cl in Cl (hydrogen chloride) 431.1, C-Cl in CCCC(=O)Nc1cccc(Br)c1Cl 406.6
ΔH = 720.1 - 837.7 = -117.6 kJ/mol

CCCC(=O)Nc1cccc(C#N)c1 + Br (hydrogen bromide) → CC(Br)CC(=O)Nc1cccc(C#N)c1 + [H][H] (hydrogen)
Broken: C-H in CCCC(=O)Nc1cccc(C#N)c1 413.3, Br-H in Br (hydrogen bromide) 364.7
Formed: C-Br in CC(Br)CC(=O)Nc1cccc(C#N)c1 295.0, H-H in [H][H] (hydrogen) 435.4
ΔH = 778.0 - 730.4 = 47.6 kJ/mol

CCCC(=O)Nc1cccc(C=O)c1 + C (methane) → CC=O (acetaldehyde) + CCCC(=O)Nc1ccccc1
Broken: C-C in CCCC(=O)Nc1cccc(C=O)c1 416.1, C-H in C (methane) 438.0
Formed: C-C in CC=O (acetaldehyde) 353.0, C-H in CCCC(=O)Nc1ccccc1 470.8
ΔH = 854.1 - 823.8 = 30.3 kJ/mol

CCCC(=O)Nc1cccc(CC)c1 + BrBr (bromine) → CCCC(=O)Nc1cccc(C(C)Br)c1 + Br (hydrogen bromide)
Broken: C-H in CCCC(=O)Nc1cccc(CC)c1 367.1, Br-Br in BrBr (bromine) 192.5
Formed: C-Br in CCCC(=O)Nc1cccc(C(C)Br)c1 246.8, H-Br in Br (hydrogen bromide) 364.7
ΔH = 559.6 - 611.5 = -51.9 kJ/mol

CCCC(=O)Nc1cccc(CN)c1 + CCl (chloromethane) → CC (ethane) + NCc1cccc(NC(=O)CCCl)c1
Broken: C-C in CCCC(=O)Nc1cccc(CN)c1 374.5, C-Cl in CCl (chloromethane) 349.7
Formed: C-C in CC (ethane) 376.5, C-Cl in NCc1cccc(NC(=O)CCCl)c1 350.5
ΔH = 724.2 - 727.0 = -2.8 kJ/mol